Enthalpies of homolysis (computed, isolated molecules, 298.15 K, some bonds left out, from a machine-learned potential, ±2 kJ/mol)

CC(O)=C[N+](=O)[O-]:

{"bond": "C-C", "radicals_formed": "methyl radical, [CH3] + O=[N+]([O-])C=[C]O", "enthalpy_of_homolysis_kj_per_mol": 447}
{"bond": "C-O", "radicals_formed": "C[C]=C[N+](=O)[O-] + hydroxyl radical, [OH]", "enthalpy_of_homolysis_kj_per_mol": 493}
{"bond": "C-H", "radicals_formed": "[CH2]C(O)=C[N+](=O)[O-] + hydrogen atom, [H]", "enthalpy_of_homolysis_kj_per_mol": 386}
{"bond": "O-H", "radicals_formed": "CC([O])=C[N+](=O)[O-] + hydrogen atom, [H]", "enthalpy_of_homolysis_kj_per_mol": 405}
{"bond": "C-H", "radicals_formed": "CC(O)=[C][N+](=O)[O-] + hydrogen atom, [H]", "enthalpy_of_homolysis_kj_per_mol": 504}
{"bond": "C-N", "radicals_formed": "[CH]=C(C)O + O=[N+][O-]", "enthalpy_of_homolysis_kj_per_mol": 341}

CSC(=O)C[N+](=O)[O-]:

{"bond": "C-S", "radicals_formed": "methyl radical, [CH3] + O=C([S])C[N+](=O)[O-]", "enthalpy_of_homolysis_kj_per_mol": 325}
{"bond": "C-S", "radicals_formed": "C[S] + O=[C]C[N+](=O)[O-]", "enthalpy_of_homolysis_kj_per_mol": 314}
{"bond": "C-C", "radicals_formed": "CS[C]=O + [CH2][N+](=O)[O-]", "enthalpy_of_homolysis_kj_per_mol": 322}
{"bond": "C-H", "radicals_formed": "[CH2]SC(=O)C[N+](=O)[O-] + hydrogen atom, [H]", "enthalpy_of_homolysis_kj_per_mol": 404}
{"bond": "C-H", "radicals_formed": "CSC(=O)[CH][N+](=O)[O-] + hydrogen atom, [H]", "enthalpy_of_homolysis_kj_per_mol": 409}
{"bond": "C-N", "radicals_formed": "[CH2]C(=O)SC + O=[N+][O-]", "enthalpy_of_homolysis_kj_per_mol": 209}

CC(CN)OS(C)(=O)=O:

{"bond": "C-C", "radicals_formed": "methyl radical, [CH3] + CS(=O)(=O)O[CH]CN", "enthalpy_of_homolysis_kj_per_mol": 387}
{"bond": "C-C", "radicals_formed": "C[CH]OS(C)(=O)=O + [CH2]N", "enthalpy_of_homolysis_kj_per_mol": 349}
{"bond": "C-N", "radicals_formed": "[CH2]C(C)OS(C)(=O)=O + amino radical, [NH2]", "enthalpy_of_homolysis_kj_per_mol": 369}
{"bond": "C-O", "radicals_formed": "C[CH]CN + CS([O])(=O)=O", "enthalpy_of_homolysis_kj_per_mol": 382}
{"bond": "O-S", "radicals_formed": "CC([O])CN + C[S](=O)=O", "enthalpy_of_homolysis_kj_per_mol": 345}
{"bond": "C-S", "radicals_formed": "CC(CN)O[S](=O)=O + methyl radical, [CH3]", "enthalpy_of_homolysis_kj_per_mol": 321}
{"bond": "C-H", "radicals_formed": "[CH2]C(CN)OS(C)(=O)=O + hydrogen atom, [H]", "enthalpy_of_homolysis_kj_per_mol": 432}
{"bond": "C-H", "radicals_formed": "C[C](CN)OS(C)(=O)=O + hydrogen atom, [H]", "enthalpy_of_homolysis_kj_per_mol": 417}
{"bond": "C-H", "radicals_formed": "CC([CH]N)OS(C)(=O)=O + hydrogen atom, [H]", "enthalpy_of_homolysis_kj_per_mol": 373}
{"bond": "N-H", "radicals_formed": "CC(C[NH])OS(C)(=O)=O + hydrogen atom, [H]", "enthalpy_of_homolysis_kj_per_mol": 422}
{"bond": "C-H", "radicals_formed": "[CH2]S(=O)(=O)OC(C)CN + hydrogen atom, [H]", "enthalpy_of_homolysis_kj_per_mol": 434}

O=CCOC(=O)C(O)F:

{"bond": "C-C", "radicals_formed": "formyl radical, [CH]=O + [CH2]OC(=O)C(O)F", "enthalpy_of_homolysis_kj_per_mol": 339}
{"bond": "C-O", "radicals_formed": "[O]CC=O + O=[C]C(O)F", "enthalpy_of_homolysis_kj_per_mol": 424}
{"bond": "C-C", "radicals_formed": "O=[C]OCC=O + O[CH]F", "enthalpy_of_homolysis_kj_per_mol": 383}
{"bond": "C-O", "radicals_formed": "O=CCOC(=O)[CH]F + hydroxyl radical, [OH]", "enthalpy_of_homolysis_kj_per_mol": 409}
{"bond": "C-F", "radicals_formed": "O=CCOC(=O)[CH]O + fluorine atom, [F]", "enthalpy_of_homolysis_kj_per_mol": 427}
{"bond": "C-H", "radicals_formed": "O=[C]COC(=O)C(O)F + hydrogen atom, [H]", "enthalpy_of_homolysis_kj_per_mol": 376}
{"bond": "C-H", "radicals_formed": "O=C[CH]OC(=O)C(O)F + hydrogen atom, [H]", "enthalpy_of_homolysis_kj_per_mol": 381}
{"bond": "C-H", "radicals_formed": "O=CCOC(=O)[C](O)F + hydrogen atom, [H]", "enthalpy_of_homolysis_kj_per_mol": 382}
{"bond": "O-H", "radicals_formed": "[O]C(F)C(=O)OCC=O + hydrogen atom, [H]", "enthalpy_of_homolysis_kj_per_mol": 455}

CNc1cnns1:

{"bond": "C-N", "radicals_formed": "methyl radical, [CH3] + [NH]c1cnns1", "enthalpy_of_homolysis_kj_per_mol": 298}
{"bond": "C-N", "radicals_formed": "C[NH] + [c]1cnns1", "enthalpy_of_homolysis_kj_per_mol": 438}
{"bond": "C-H", "radicals_formed": "[CH2]Nc1cnns1 + hydrogen atom, [H]", "enthalpy_of_homolysis_kj_per_mol": 385}
{"bond": "N-H", "radicals_formed": "C[N]c1cnns1 + hydrogen atom, [H]", "enthalpy_of_homolysis_kj_per_mol": 356}
{"bond": "C-H", "radicals_formed": "CNc1[c]nns1 + hydrogen atom, [H]", "enthalpy_of_homolysis_kj_per_mol": 487}

CNC1CCSC1OC:

{"bond": "C-N", "radicals_formed": "methyl radical, [CH3] + COC1SCCC1[NH]", "enthalpy_of_homolysis_kj_per_mol": 346}
{"bond": "C-N", "radicals_formed": "C[NH] + COC1[CH]CCS1", "enthalpy_of_homolysis_kj_per_mol": 350}
{"bond": "C-O", "radicals_formed": "CNC1[CH]SCC1 + methoxy radical, C[O]", "enthalpy_of_homolysis_kj_per_mol": 339}
{"bond": "C-O", "radicals_formed": "CNC1CCSC1[O] + methyl radical, [CH3]", "enthalpy_of_homolysis_kj_per_mol": 339}
{"bond": "C-H", "radicals_formed": "[CH2]NC1CCSC1OC + hydrogen atom, [H]", "enthalpy_of_homolysis_kj_per_mol": 388}
{"bond": "N-H", "radicals_formed": "C[N]C1CCSC1OC + hydrogen atom, [H]", "enthalpy_of_homolysis_kj_per_mol": 403}
{"bond": "C-H", "radicals_formed": "CN[C]1CCSC1OC + hydrogen atom, [H]", "enthalpy_of_homolysis_kj_per_mol": 396}
{"bond": "C-H", "radicals_formed": "CNC1[CH]CSC1OC + hydrogen atom, [H]", "enthalpy_of_homolysis_kj_per_mol": 414}
{"bond": "C-H", "radicals_formed": "CNC1C[CH]SC1OC + hydrogen atom, [H]", "enthalpy_of_homolysis_kj_per_mol": 386}
{"bond": "C-H", "radicals_formed": "CNC1CCS[C]1OC + hydrogen atom, [H]", "enthalpy_of_homolysis_kj_per_mol": 396}
{"bond": "C-H", "radicals_formed": "[CH2]OC1SCCC1NC + hydrogen atom, [H]", "enthalpy_of_homolysis_kj_per_mol": 407}

c1cnc2c(c1)SCS2:

{"bond": "C-H", "radicals_formed": "[c]1cnc2c(c1)SCS2 + hydrogen atom, [H]", "enthalpy_of_homolysis_kj_per_mol": 477}
{"bond": "C-H", "radicals_formed": "[c]1ccc2c(n1)SCS2 + hydrogen atom, [H]", "enthalpy_of_homolysis_kj_per_mol": 455}
{"bond": "C-H", "radicals_formed": "[c]1ccnc2c1SCS2 + hydrogen atom, [H]", "enthalpy_of_homolysis_kj_per_mol": 471}
{"bond": "C-H", "radicals_formed": "[CH]1Sc2cccnc2S1 + hydrogen atom, [H]", "enthalpy_of_homolysis_kj_per_mol": 356}

CC(C)(S)CS(C)(=O)=O:

{"bond": "C-C", "radicals_formed": "methyl radical, [CH3] + C[C](S)CS(C)(=O)=O", "enthalpy_of_homolysis_kj_per_mol": 334}
{"bond": "C-S", "radicals_formed": "C[C](C)CS(C)(=O)=O + sulfanyl radical, [SH]", "enthalpy_of_homolysis_kj_per_mol": 289}
{"bond": "C-C", "radicals_formed": "C[C](C)S + [CH2]S(C)(=O)=O", "enthalpy_of_homolysis_kj_per_mol": 353}
{"bond": "C-S", "radicals_formed": "[CH2]C(C)(C)S + C[S](=O)=O", "enthalpy_of_homolysis_kj_per_mol": 289}
{"bond": "C-S", "radicals_formed": "CC(C)(S)C[S](=O)=O + methyl radical, [CH3]", "enthalpy_of_homolysis_kj_per_mol": 297}
{"bond": "C-H", "radicals_formed": "[CH2]C(C)(S)CS(C)(=O)=O + hydrogen atom, [H]", "enthalpy_of_homolysis_kj_per_mol": 424}
{"bond": "S-H", "radicals_formed": "CC(C)([S])CS(C)(=O)=O + hydrogen atom, [H]", "enthalpy_of_homolysis_kj_per_mol": 370}
{"bond": "C-H", "radicals_formed": "CC(C)(S)[CH]S(C)(=O)=O + hydrogen atom, [H]", "enthalpy_of_homolysis_kj_per_mol": 409}
{"bond": "C-H", "radicals_formed": "[CH2]S(=O)(=O)CC(C)(C)S + hydrogen atom, [H]", "enthalpy_of_homolysis_kj_per_mol": 438}